Electron affinities of radicals, calculated (isolated molecules, 298.15 K, ±0.5 kcal/mol):

radical: anion | electron affinity (kcal/mol)
[O]B(O)c1ccsc1: [O-]B(O)c1ccsc1 | 77.2
[O]B(O)c1cn[nH]c1: [O-]B(O)c1cn[nH]c1 | 74.9
OB(O)C1=C[N]N=C1: OB(O)c1cn[n-]c1 | 71.2